A distorted molecule: calculated positions (Å) and forces (eV/Å, ±0.009); atoms in the order of the SMILES, hydrogens last

**C[Si](C)(C)CC[Si](C)(C)C**

Energy above the relaxed shape: 1.945 eV

atom x y z Fx Fy Fz
C1 -1.215 2.392 2.595 1.920 -0.812 4.191
Si2 0.144 1.544 1.659 2.676 1.598 0.613
C3 1.260 2.932 0.788 -2.296 -1.387 -1.160
C4 1.396 0.645 2.827 -4.246 -1.809 0.246
C5 -0.493 0.365 0.455 0.598 0.859 -1.942
C6 0.526 -0.362 -0.394 -1.236 -2.433 0.332
Si7 -0.204 -1.617 -1.658 -0.782 2.907 0.533
C8 -1.319 -0.575 -2.812 2.306 -3.482 -3.462
C9 -1.173 -2.873 -0.795 -1.427 -1.455 0.105
C10 1.149 -2.323 -2.564 2.203 -1.235 -4.478
H11 -1.833 1.634 3.150 0.468 0.646 -0.482
H12 -1.840 2.937 1.992 -1.488 1.509 -1.425
H13 -0.749 3.094 3.462 -1.077 -1.452 -2.092
H14 2.021 2.405 0.188 0.034 0.445 0.466
H15 1.638 3.601 1.538 0.399 0.331 0.072
H16 0.593 3.472 0.036 0.897 -0.364 1.012
H17 2.192 0.184 2.317 0.996 -0.514 -0.512
H18 1.691 1.284 3.586 1.031 1.451 1.319
H19 0.775 -0.167 3.432 1.280 1.225 -1.353
H20 -1.219 0.811 -0.202 -0.305 0.742 -0.441
H21 -1.073 -0.330 0.915 -1.665 -2.222 1.861
H22 1.200 -0.943 0.221 0.351 -0.104 0.348
H23 1.103 0.289 -0.938 1.545 1.735 -1.352
H24 -1.720 -1.350 -3.680 0.839 1.932 2.049
H25 -0.685 0.167 -3.359 -0.778 -0.339 0.578
H26 -2.136 -0.204 -2.325 -2.071 1.312 1.072
H27 -1.575 -3.655 -1.479 0.198 0.584 0.203
H28 -2.050 -2.449 -0.284 0.265 -0.032 -0.097
H29 -0.613 -3.439 -0.063 0.296 0.039 0.311
H30 0.834 -3.117 -3.369 0.137 1.428 1.339
H31 1.837 -1.627 -3.193 -1.487 -0.623 1.047
H32 1.892 -2.874 -2.037 0.420 -0.480 1.096